# Calculated conformers (isolated molecules, atoms numbered as in the SMILES, hydrogens last, ±0.4 kJ/mol)

## ON[C@H]1CCC[C@@H](Cl)C1

conformer	shape	energy above the lowest (kJ/mol)
1	H10-O1-N2-C3 125°; O1-N2-C3-C4 166°; N2 on C3 equatorial; Cl8 on C7 equatorial	0.00
2	H10-O1-N2-C3 125°; O1-N2-C3-C4 56°; N2 on C3 equatorial; Cl8 on C7 equatorial	1.90
3	H10-O1-N2-C3 125°; O1-N2-C3-C4 -71°; N2 on C3 equatorial; Cl8 on C7 equatorial	2.93
4	H10-O1-N2-C3 -125°; O1-N2-C3-C4 178°; N2 on C3 axial; Cl8 on C7 axial	9.10
5	H10-O1-N2-C3 -128°; O1-N2-C3-C4 80°; N2 on C3 axial; Cl8 on C7 axial	12.22

## O=C(/C=C/C(F)(F)F)OCO

conformer	shape	energy above the lowest (kJ/mol)
1	O1-C2-C3-C4 0°; C3-C4-C5-F6 0°; O1-C2-O9-C10 1°; C2-O9-C10-O11 -68°; O9-C10-O11-H16 75°; hydrogen bond O11-H···O1 2.23 Å	0.00
2	O1-C2-C3-C4 177°; C3-C4-C5-F6 -121°; O1-C2-O9-C10 1°; C2-O9-C10-O11 -68°; O9-C10-O11-H16 75°; hydrogen bond O11-H···O1 2.24 Å	1.88
3	O1-C2-C3-C4 -1°; C3-C4-C5-F6 -1°; O1-C2-O9-C10 0°; C2-O9-C10-O11 -179°; O9-C10-O11-H16 -71°	14.20
4	O1-C2-C3-C4 176°; C3-C4-C5-F6 -1°; O1-C2-O9-C10 0°; C2-O9-C10-O11 -179°; O9-C10-O11-H16 -73°	16.14

## CNc1ccnc2c(OC(=O)[C@H]3CCCSC3)cncc12

conformer	shape	energy above the lowest (kJ/mol)
1	C1-N2-C3-C4 -7°; C7-C8-O9-C10 -70°; C8-O9-C10-O11 -14°; O9-C10-C12-C13 158°; C10 on C12 equatorial	0.00
2	C1-N2-C3-C4 -9°; C7-C8-O9-C10 69°; C8-O9-C10-O11 13°; O9-C10-C12-C13 79°; C10 on C12 equatorial	0.43
3	C1-N2-C3-C4 9°; C7-C8-O9-C10 -67°; C8-O9-C10-O11 -14°; O9-C10-C12-C13 73°; C10 on C12 equatorial	2.85
4	C1-N2-C3-C4 -7°; C7-C8-O9-C10 -69°; C8-O9-C10-O11 -13°; O9-C10-C12-C13 92°; C10 on C12 equatorial	3.72
5	C1-N2-C3-C4 9°; C7-C8-O9-C10 -70°; C8-O9-C10-O11 -12°; O9-C10-C12-C13 -89°; C10 on C12 equatorial	4.38